Geometry and vibrations (calculated, isolated molecules, Å, at the energy minimum)

CC(=O)C[SiH2]OCB(O)O, C4H11BO4Si

21
C4H11BO4Si
C 1.0662 -1.2122 -2.6757
C 0.3342 -1.3153 -1.3653
O 0.9201 -1.5880 -0.3342
C -1.1343 -1.0166 -1.3808
Si -1.4405 0.6766 -0.6302
O -1.0841 0.5106 0.9410
C -0.4559 1.4598 1.8099
B 0.7191 0.7665 2.6162
O 1.2374 -0.4331 2.2822
O 1.2182 1.4497 3.6858
H 0.6938 -1.9748 -3.3603
H 0.8661 -0.2429 -3.1342
H 2.1321 -1.3410 -2.5204
H -1.5517 -1.0743 -2.3859
H -1.6528 -1.7212 -0.7287
H -0.5605 1.6885 -1.2594
H -2.8493 1.0524 -0.8602
H -0.0623 2.3059 1.2351
H -1.2066 1.8684 2.4885
H 0.8652 -0.8334 1.4839
H 1.9457 0.9745 4.0927

Harmonic vibrations (cm^-1): 36, 44, 76, 96, 104, 132, 150, 162, 210, 251, 368, 380, 440, 504, 506, 534, 598, 607, 710, 730, 756, 776, 782, 823, 843, 907, 930, 962, 994, 1028, 1032, 1080, 1133, 1153, 1157, 1268, 1274, 1295, 1396, 1429, 1448, 1459, 1472, 1482, 1486, 1748, 2221, 2246, 3005, 3042, 3058, 3072, 3112, 3124, 3168, 3711, 3857
Zero-point energy: 100.6 kcal/mol
Entropy at 298.15 K (vibrations below 60 cm^-1 counted as 60): 468.3 J/(mol K)
Rotational constants (GHz): 1.745, 0.663, 0.520

CC(=O)C[SiH2]OCC(=O)O, C5H10O4Si

20
C5H10O4Si
C 2.3751 -1.6355 0.4847
C 1.3040 -0.6051 0.2598
O 0.7018 -0.1007 1.1891
C 0.9867 -0.2170 -1.1591
Si 0.2650 1.5102 -1.2548
O -1.3195 1.5934 -0.8477
C -1.8755 1.3249 0.4042
C -2.1697 -0.1461 0.5851
O -1.9409 -1.0201 -0.2058
O -2.7514 -0.3580 1.7791
H 2.4608 -1.8645 1.5421
H 2.1436 -2.5379 -0.0811
H 3.3260 -1.2566 0.1083
H 0.2175 -0.9108 -1.5139
H 1.8547 -0.3401 -1.8098
H 0.3056 1.9709 -2.6514
H 1.0668 2.4054 -0.3953
H -1.2281 1.6299 1.2281
H -2.8180 1.8658 0.4922
H -2.9045 -1.3083 1.8463

Harmonic vibrations (cm^-1): 25, 54, 75, 116, 120, 135, 159, 190, 244, 306, 349, 446, 462, 500, 540, 604, 640, 642, 696, 744, 794, 818, 848, 877, 928, 963, 978, 999, 1046, 1156, 1165, 1170, 1219, 1296, 1308, 1333, 1395, 1419, 1444, 1472, 1485, 1487, 1747, 1833, 2242, 2275, 3034, 3044, 3052, 3090, 3102, 3115, 3163, 3780
Zero-point energy: 94.5 kcal/mol
Entropy at 298.15 K (vibrations below 60 cm^-1 counted as 60): 455.1 J/(mol K)
Rotational constants (GHz): 1.427, 0.949, 0.674